Bond lengths and angles, computed (isolated molecules, atoms numbered as in the SMILES, hydrogens last)

C1CC[C@]23NCSC[C@H]2OCC[C@@H]3C1

bond	length (Å)
C1-C2	1.524
C2-C3	1.524
C3-C4	1.533
C4-N5	1.477
N5-C6	1.436
C6-S7	1.843
S7-C8	1.816
C8-C9	1.525
C9-O10	1.419
O10-C11	1.418
C11-C12	1.513
C12-C13	1.526
C13-C14	1.532
C14-C1	1.525
C9-C4	1.550
C13-C4	1.541
C1-H15	1.093
C1-H16	1.091
C2-H17	1.091
C2-H18	1.091
C3-H19	1.093
C3-H20	1.093
N5-H21	1.013
C6-H22	1.087
C6-H23	1.088
C8-H24	1.088
C8-H25	1.089
C9-H26	1.092
C11-H27	1.096
C11-H28	1.088
C12-H29	1.093
C12-H30	1.090
C13-H31	1.098
C14-H32	1.093
C14-H33	1.092

angle	value (degrees)
C2-C1-C14	110.5
C1-C2-C3	111.3
C2-C3-C4	112.9
C3-C4-N5	108.7
C3-C4-C9	108.6
C3-C4-C13	110.7
N5-C4-C9	110.9
N5-C4-C13	107.2
C9-C4-C13	110.8
C4-N5-C6	114.8
N5-C6-S7	113.9
C6-S7-C8	96.9
S7-C8-C9	110.2
C8-C9-O10	112.3

C1CC[C@]23NCSC[C@@H]2OCC[C@H]3C1

bond	length (Å)
C1-C2	1.532
C2-C3	1.534
C3-C4	1.533
C4-N5	1.475
N5-C6	1.444
C6-S7	1.845
S7-C8	1.821
C8-C9	1.509
C9-O10	1.414
O10-C11	1.433
C11-C12	1.542
C12-C13	1.520
C13-C14	1.519
C14-C1	1.531
C9-C4	1.540
C13-C4	1.543
C1-H15	1.091
C1-H16	1.094
C2-H17	1.091
C2-H18	1.091
C3-H19	1.090
C3-H20	1.092
N5-H21	1.014
C6-H22	1.086
C6-H23	1.088
C8-H24	1.088
C8-H25	1.089
C9-H26	1.098
C11-H27	1.094
C11-H28	1.089
C12-H29	1.091
C12-H30	1.093
C13-H31	1.095
C14-H32	1.092
C14-H33	1.091

angle	value (degrees)
C2-C1-C14	112.9
C1-C2-C3	113.5
C2-C3-C4	109.7
C3-C4-N5	108.4
C3-C4-C9	116.5
C3-C4-C13	105.1
N5-C4-C9	107.5
N5-C4-C13	112.8
C9-C4-C13	106.8
C4-N5-C6	112.6
N5-C6-S7	117.4
C6-S7-C8	101.0
S7-C8-C9	107.8
C8-C9-O10	112.6

C1CC[C@]23OCC[C@H]2SC[C@H]3C1

bond	length (Å)
C1-C2	1.528
C2-C3	1.529
C3-C4	1.522
C4-O5	1.440
O5-C6	1.428
C6-C7	1.517
C7-C8	1.523
C8-S9	1.832
S9-C10	1.820
C10-C11	1.517
C11-C12	1.521
C12-C1	1.529
C8-C4	1.534
C11-C4	1.526
C1-H13	1.095
C1-H14	1.091
C2-H15	1.091
C2-H16	1.091
C3-H17	1.094
C3-H18	1.092
C6-H19	1.093
C6-H20	1.088
C7-H21	1.087
C7-H22	1.092
C8-H23	1.087
C10-H24	1.088
C10-H25	1.090
C11-H26	1.096
C12-H27	1.092
C12-H28	1.091

angle	value (degrees)
C2-C1-C12	111.7
C1-C2-C3	111.5
C2-C3-C4	109.9
C3-C4-O5	108.3
C3-C4-C8	115.3
C3-C4-C11	110.4
O5-C4-C8	104.8
O5-C4-C11	109.0
C8-C4-C11	108.6
C4-O5-C6	110.8
O5-C6-C7	105.5
C6-C7-C8	101.1
C7-C8-S9	112.4
C7-C8-C4	103.0

C1CC[C@]23OCC[C@H]2SC[C@@H]3C1

bond	length (Å)
C1-C2	1.523
C2-C3	1.524
C3-C4	1.524
C4-O5	1.438
O5-C6	1.427
C6-C7	1.517
C7-C8	1.525
C8-S9	1.826
S9-C10	1.820
C10-C11	1.523
C11-C12	1.528
C12-C1	1.523
C8-C4	1.541
C11-C4	1.528
C1-H13	1.094
C1-H14	1.091
C2-H15	1.091
C2-H16	1.094
C3-H17	1.092
C3-H18	1.093
C6-H19	1.088
C6-H20	1.093
C7-H21	1.092
C7-H22	1.087
C8-H23	1.088
C10-H24	1.088
C10-H25	1.089
C11-H26	1.094
C12-H27	1.092
C12-H28	1.094

angle	value (degrees)
C2-C1-C12	110.3
C1-C2-C3	110.7
C2-C3-C4	113.3
C3-C4-O5	107.8
C3-C4-C8	113.7
C3-C4-C11	112.7
O5-C4-C8	104.8
O5-C4-C11	108.5
C8-C4-C11	109.0
C4-O5-C6	111.0
O5-C6-C7	105.2
C6-C7-C8	101.2
C7-C8-S9	112.5
C7-C8-C4	102.8

C1CC[C@]23OCC[C@@H]2SC[C@H]3C1

bond	length (Å)
C1-C2	1.542
C2-C3	1.545
C3-C4	1.526
C4-O5	1.444
O5-C6	1.451
C6-C7	1.566
C7-C8	1.507
C8-S9	1.804
S9-C10	1.850
C10-C11	1.532
C11-C12	1.518
C12-C1	1.541
C8-C4	1.521
C11-C4	1.533
C1-H13	1.094
C1-H14	1.091
C2-H15	1.091
C2-H16	1.090
C3-H17	1.091
C3-H18	1.091
C6-H19	1.088
C6-H20	1.091
C7-H21	1.087
C7-H22	1.088
C8-H23	1.094
C10-H24	1.091
C10-H25	1.088
C11-H26	1.094
C12-H27	1.091
C12-H28	1.091

angle	value (degrees)
C2-C1-C12	114.7
C1-C2-C3	115.8
C2-C3-C4	105.5
C3-C4-O5	105.8
C3-C4-C8	124.4
C3-C4-C11	105.3
O5-C4-C8	97.5
O5-C4-C11	119.5
C8-C4-C11	105.6
C4-O5-C6	104.1
O5-C6-C7	108.5
C6-C7-C8	96.3
C7-C8-S9	136.6
C7-C8-C4	101.9

C1CC[C@]23OCC[C@@H]2SC[C@@H]3C1

bond	length (Å)
C1-C2	1.524
C2-C3	1.525
C3-C4	1.532
C4-O5	1.424
O5-C6	1.446
C6-C7	1.556
C7-C8	1.513
C8-S9	1.800
S9-C10	1.854
C10-C11	1.549
C11-C12	1.527
C12-C1	1.526
C8-C4	1.518
C11-C4	1.521
C1-H13	1.093
C1-H14	1.091
C2-H15	1.091
C2-H16	1.093
C3-H17	1.090
C3-H18	1.092
C6-H19	1.091
C6-H20	1.088
C7-H21	1.088
C7-H22	1.087
C8-H23	1.092
C10-H24	1.088
C10-H25	1.087
C11-H26	1.092
C12-H27	1.092
C12-H28	1.093

angle	value (degrees)
C2-C1-C12	110.5
C1-C2-C3	110.6
C2-C3-C4	110.3
C3-C4-O5	109.4
C3-C4-C8	115.7
C3-C4-C11	110.7
O5-C4-C8	101.1
O5-C4-C11	116.2
C8-C4-C11	103.5
C4-O5-C6	105.7
O5-C6-C7	108.0
C6-C7-C8	99.0
C7-C8-S9	127.6
C7-C8-C4	101.8